Acidities of O=C(CCCO)CC(O)Cl (calculated, gas phase, 298.15 K, machine-learned potential, ±2 kJ/mol)

ion formed: atom, deprotonation enthalpy (kJ/mol)
O=C([CH-]CCO)CC(O)Cl: C, 1409.6